Calculated bond dissociation enthalpy by substituent (gas phase, 298.15 K, ±0.03 eV)

substituent,molecule,product,bond dissociation enthalpy (eV)
silyl,CC(C[SiH3])OC(=O)Cc1cccs1,[CH3] + O=C(Cc1cccs1)O[CH]C[SiH3],3.866
fluoro,CC(CF)OC(=O)Cc1cccs1,[CH3] + O=C(Cc1cccs1)O[CH]CF,3.914
2-hydroxyethyl,CC(CCCO)OC(=O)Cc1cccs1,[CH3] + O=C(Cc1cccs1)O[CH]CCCO,3.915
H,CC(C)OC(=O)Cc1cccs1,[CH3] + C[CH]OC(=O)Cc1cccs1,3.919
ethynyl,C#CCC(C)OC(=O)Cc1cccs1,C#CC[CH]OC(=O)Cc1cccs1 + [CH3],3.990
hydroxymethyl,CC(CCO)OC(=O)Cc1cccs1,[CH3] + O=C(Cc1cccs1)O[CH]CCO,3.991